Isomers of C4H10N2O3 (calculated, gas phase, 298.15 K, machine-learned potential, ±0.4 kcal/mol)

isomer,ΔH relative to the lowest isomer listed (kcal/mol)
NC[C@@H](O)[C@@H](O)C(N)=O,0.0
NCOC(=O)NCCO,4.4
NCCOC(=O)NCO,5.4
N[C@@H](CO)C(=O)NCO,7.1
NC[C@@H](N)C(=O)OCO,11.2
NCCOC(=O)[C@@H](N)O,13.0
COCOC(=O)NCN,13.3
COCNC(=O)[C@@H](N)O,13.5
NC(N)C(=O)OCCO,16.1
CN(CCCO)[N+](=O)[O-],94.0
COCCCN[N+](=O)[O-],98.7
C[N+](C)([O-])CC[N+](=O)[O-],132.0